Heats of reaction (calculated, gas phase, 298.15 K, ±0.016 to 0.04 eV):

reaction: type; heat of reaction (eV)
N#Cc1ccc(C2C=C2C2CO2)cc1[N+](=O)[O-] + water, O ⇌ N#Cc1ccc(C2C=C2C2CO2)cc1 + nitric acid, O[N+](=O)[O-]: reverse of the nitration of the aromatic ring with nitric acid; 1.031
N#Cc1ccc(C2CC2(Br)C2CO2)cc1 ⇌ N#Cc1ccc(C2C=C2C2CO2)cc1 + hydrogen bromide, Br: reverse of the addition of hydrogen bromide to the C=C bond; 1.611
NC(=O)c1ccc(C2C=C2C2CO2)cc1 ⇌ N#Cc1ccc(C2C=C2C2CO2)cc1 + water, O: reverse of the addition of water to the C≡N bond; 0.700
N#Cc1ccc(C2C=C2C2CO2)c([N+](=O)[O-])c1 + water, O ⇌ N#Cc1ccc(C2C=C2C2CO2)cc1 + nitric acid, O[N+](=O)[O-]: reverse of the nitration of the aromatic ring with nitric acid; 1.071
N#Cc1ccc(C2C(Br)C2(Br)C2CO2)cc1 ⇌ N#Cc1ccc(C2C=C2C2CO2)cc1 + bromine, BrBr: reverse of the addition of bromine to the C=C bond; 1.945
N#Cc1ccc(C2(Cl)C=C2C2CO2)cc1 + hydrogen chloride, Cl ⇌ N#Cc1ccc(C2C=C2C2CO2)cc1 + chlorine, ClCl: reverse of the chlorination of a saturated carbon; 1.378
N#Cc1ccc(C2C(Br)C2C2CO2)cc1 ⇌ N#Cc1ccc(C2C=C2C2CO2)cc1 + hydrogen bromide, Br: reverse of the addition of hydrogen bromide to the C=C bond; 1.549
N#Cc1ccc(C2CC2C2CO2)cc1 ⇌ N#Cc1ccc(C2C=C2C2CO2)cc1 + hydrogen, [H][H]: reverse of the hydrogenation of the C=C bond; 2.192
N#Cc1ccc(C2C(N)C2Cl)cc1 ⇌ N#Cc1ccc(C2C=C2N)cc1 + hydrogen chloride, Cl: reverse of the addition of hydrogen chloride to the C=C bond; 1.195
N#Cc1ccc(C2CC2N)cc1 ⇌ N#Cc1ccc(C2C=C2N)cc1 + hydrogen, [H][H]: reverse of the hydrogenation of the C=C bond; 1.943
N#Cc1ccc(C2C(Br)C2(N)Br)cc1 ⇌ N#Cc1ccc(C2C=C2N)cc1 + bromine, BrBr: reverse of the addition of bromine to the C=C bond; 1.799
N#Cc1ccc(C2C=C2N)cc1Cl + hydrogen chloride, Cl ⇌ N#Cc1ccc(C2C=C2N)cc1 + chlorine, ClCl: reverse of the chlorination of the aromatic ring; 1.204
N#Cc1ccc(C2C=C2N)c(Cl)c1 + hydrogen chloride, Cl ⇌ N#Cc1ccc(C2C=C2N)cc1 + chlorine, ClCl: reverse of the chlorination of the aromatic ring; 1.209
N#Cc1ccc(C2C=C2N)cc1[N+](=O)[O-] + water, O ⇌ N#Cc1ccc(C2C=C2N)cc1 + nitric acid, O[N+](=O)[O-]: reverse of the nitration of the aromatic ring with nitric acid; 1.065
N#Cc1ccc(C2CC2(N)Br)cc1 ⇌ N#Cc1ccc(C2C=C2N)cc1 + hydrogen bromide, Br: reverse of the addition of hydrogen bromide to the C=C bond; 1.513
N#Cc1ccc(C2C(N)C2Br)cc1 ⇌ N#Cc1ccc(C2C=C2N)cc1 + hydrogen bromide, Br: reverse of the addition of hydrogen bromide to the C=C bond; 1.294
N#Cc1ccc(C2(Cl)C=C2c2ccc(F)cc2)cc1 + hydrogen chloride, Cl ⇌ N#Cc1ccc(C2C=C2c2ccc(F)cc2)cc1 + chlorine, ClCl: reverse of the chlorination of a saturated carbon; 1.372
N#Cc1ccc(C2CC2(O)c2ccc(F)cc2)cc1 ⇌ N#Cc1ccc(C2C=C2c2ccc(F)cc2)cc1 + water, O: reverse of the addition of water to the C=C bond; 1.183
N#Cc1ccc(C2C(Cl)C2c2ccc(F)cc2)cc1 ⇌ N#Cc1ccc(C2C=C2c2ccc(F)cc2)cc1 + hydrogen chloride, Cl: reverse of the addition of hydrogen chloride to the C=C bond; 1.251
N#Cc1ccc(C2C=C2c2ccc(F)cc2Cl)cc1 + hydrogen chloride, Cl ⇌ N#Cc1ccc(C2C=C2c2ccc(F)cc2)cc1 + chlorine, ClCl: reverse of the chlorination of the aromatic ring; 1.243
N#Cc1ccc(C2C(Br)C2(Br)c2ccc(F)cc2)cc1 ⇌ N#Cc1ccc(C2C=C2c2ccc(F)cc2)cc1 + bromine, BrBr: reverse of the addition of bromine to the C=C bond; 1.751
NC(=O)c1ccc(C2C=C2c2ccc(F)cc2)cc1 ⇌ N#Cc1ccc(C2C=C2c2ccc(F)cc2)cc1 + water, O: reverse of the addition of water to the C≡N bond; 0.738
N#Cc1ccc(C2CC2(Cl)c2ccc(F)cc2)cc1 ⇌ N#Cc1ccc(C2C=C2c2ccc(F)cc2)cc1 + hydrogen chloride, Cl: reverse of the addition of hydrogen chloride to the C=C bond; 1.343
N#Cc1ccc(C2C(O)C2c2ccc(F)cc2)cc1 ⇌ N#Cc1ccc(C2C=C2c2ccc(F)cc2)cc1 + water, O: reverse of the addition of water to the C=C bond; 1.110
NC(=O)c1ccc(C2C=C2c2ccco2)cc1 ⇌ N#Cc1ccc(C2C=C2c2ccco2)cc1 + water, O: reverse of the addition of water to the C≡N bond; 0.738
N#Cc1ccc(C2CC2c2ccco2)cc1 ⇌ N#Cc1ccc(C2C=C2c2ccco2)cc1 + hydrogen, [H][H]: reverse of the hydrogenation of the C=C bond; 2.101
N#Cc1ccc(C2C(Cl)C2c2ccco2)cc1 ⇌ N#Cc1ccc(C2C=C2c2ccco2)cc1 + hydrogen chloride, Cl: reverse of the addition of hydrogen chloride to the C=C bond; 1.316
hydrogen cyanide, C#N + Cc1ccc(C2C=C2c2ccco2)cc1 ⇌ N#Cc1ccc(C2C=C2c2ccco2)cc1 + methane, C: reverse of the exchange of groups with methane; -0.434
N#Cc1ccc(C2CC2(Cl)c2ccco2)cc1 ⇌ N#Cc1ccc(C2C=C2c2ccco2)cc1 + hydrogen chloride, Cl: reverse of the addition of hydrogen chloride to the C=C bond; 1.327
N#Cc1ccc(C2C(Br)C2c2ccco2)cc1 ⇌ N#Cc1ccc(C2C=C2c2ccco2)cc1 + hydrogen bromide, Br: reverse of the addition of hydrogen bromide to the C=C bond; 1.400
N#Cc1ccc(C2CC2(Br)c2ccco2)cc1 ⇌ N#Cc1ccc(C2C=C2c2ccco2)cc1 + hydrogen bromide, Br: reverse of the addition of hydrogen bromide to the C=C bond; 1.419
N#Cc1ccc(C2C(Br)C2(Br)c2ccco2)cc1 ⇌ N#Cc1ccc(C2C=C2c2ccco2)cc1 + bromine, BrBr: reverse of the addition of bromine to the C=C bond; 1.735
NC(=O)C1CC1O ⇌ NC(=O)C1=CC1 + water, O: reverse of the addition of water to the C=C bond; 1.664
NC(=O)C1=CC1Cl + hydrogen chloride, Cl ⇌ NC(=O)C1=CC1 + chlorine, ClCl: reverse of the chlorination of a saturated carbon; 1.434
NC(=O)C1CC1Cl ⇌ NC(=O)C1=CC1 + hydrogen chloride, Cl: reverse of the addition of hydrogen chloride to the C=C bond; 1.761
NC(=O)C1(Br)CC1 ⇌ NC(=O)C1=CC1 + hydrogen bromide, Br: reverse of the addition of hydrogen bromide to the C=C bond; 1.862
ammonia, N + O=C(O)C1=CC1 ⇌ NC(=O)C1=CC1 + water, O: reverse of the hydrolysis of the C(=O)-N bond; -0.119
NC(=O)C1(Cl)CC1 ⇌ NC(=O)C1=CC1 + hydrogen chloride, Cl: reverse of the addition of hydrogen chloride to the C=C bond; 1.807
carbamoylcyclopropane, NC(=O)C1CC1 ⇌ NC(=O)C1=CC1 + hydrogen, [H][H]: reverse of the hydrogenation of the C=C bond; 2.473
CC1=CC1 + formamide, NC=O ⇌ NC(=O)C1=CC1 + methane, C: reverse of the exchange of groups with methane; -0.236
carbamoylcyclopropane, NC(=O)C1CC1 ⇌ NC(=O)C1C=C1 + hydrogen, [H][H]: reverse of the hydrogenation of the C=C bond; 2.372
NC(=O)C1(Cl)C=C1 + hydrogen chloride, Cl ⇌ NC(=O)C1C=C1 + chlorine, ClCl: reverse of the chlorination of a saturated carbon; 1.414
CC1C=C1 + formamide, NC=O ⇌ NC(=O)C1C=C1 + methane, C: reverse of the exchange of groups with methane; -0.466
NC(=O)C1C(Br)C1Br ⇌ NC(=O)C1C=C1 + bromine, BrBr: reverse of the addition of bromine to the C=C bond; 2.041
NC(=O)C1CC1Br ⇌ NC(=O)C1C=C1 + hydrogen bromide, Br: reverse of the addition of hydrogen bromide to the C=C bond; 1.733
NC(=O)C1CC1O ⇌ NC(=O)C1C=C1 + water, O: reverse of the addition of water to the C=C bond; 1.563
ammonia, N + O=C(O)C1C=C1 ⇌ NC(=O)C1C=C1 + water, O: reverse of the hydrolysis of the C(=O)-N bond; -0.026
NC(=O)C1CC1Cl ⇌ NC(=O)C1C=C1 + hydrogen chloride, Cl: reverse of the addition of hydrogen chloride to the C=C bond; 1.660
aminocyclopropane, NC1CC1 ⇌ NC1=CC1 + hydrogen, [H][H]: reverse of the hydrogenation of the C=C bond; 2.093
NC1(Br)CC1 ⇌ NC1=CC1 + hydrogen bromide, Br: reverse of the addition of hydrogen bromide to the C=C bond; 1.681
NC1=CC1Cl + hydrogen chloride, Cl ⇌ NC1=CC1 + chlorine, ClCl: reverse of the chlorination of a saturated carbon; 1.549
NC1(O)CC1 ⇌ NC1=CC1 + water, O: reverse of the addition of water to the C=C bond; 1.472
NC1CC1O ⇌ NC1=CC1 + water, O: reverse of the addition of water to the C=C bond; 1.242
NC1(Br)CC1Br ⇌ NC1=CC1 + bromine, BrBr: reverse of the addition of bromine to the C=C bond; 2.026
NC1CC1Br ⇌ NC1=CC1 + hydrogen bromide, Br: reverse of the addition of hydrogen bromide to the C=C bond; 1.484
NC1(Cl)CC1 ⇌ NC1=CC1 + hydrogen chloride, Cl: reverse of the addition of hydrogen chloride to the C=C bond; 1.616
NC1C(Cl)C1c1ccco1 ⇌ NC1=CC1c1ccco1 + hydrogen chloride, Cl: reverse of the addition of hydrogen chloride to the C=C bond; 1.279
NC1C(O)C1c1ccco1 ⇌ NC1=CC1c1ccco1 + water, O: reverse of the addition of water to the C=C bond; 1.195
NC1=CC1c1occc1Cl + hydrogen chloride, Cl ⇌ NC1=CC1c1ccco1 + chlorine, ClCl: reverse of the chlorination of the aromatic ring; 1.153
NC1(O)CC1c1ccco1 ⇌ NC1=CC1c1ccco1 + water, O: reverse of the addition of water to the C=C bond; 1.425
NC1(Cl)CC1c1ccco1 ⇌ NC1=CC1c1ccco1 + hydrogen chloride, Cl: reverse of the addition of hydrogen chloride to the C=C bond; 1.505
NC1=CC1(Cl)c1ccco1 + hydrogen chloride, Cl ⇌ NC1=CC1c1ccco1 + chlorine, ClCl: reverse of the chlorination of a saturated carbon; 1.399
NC1=CC1c1ccc(Cl)o1 + hydrogen chloride, Cl ⇌ NC1=CC1c1ccco1 + chlorine, ClCl: reverse of the chlorination of the aromatic ring; 1.153
NC1=CC1c1occc1[N+](=O)[O-] + water, O ⇌ NC1=CC1c1ccco1 + nitric acid, O[N+](=O)[O-]: reverse of the nitration of the aromatic ring with nitric acid; 1.291
CC1=CC1 + methylamine, CN ⇌ NCC1=CC1 + methane, C: reverse of the exchange of groups with methane; -0.175
NCC1CC1O ⇌ NCC1=CC1 + water, O: reverse of the addition of water to the C=C bond; 1.442
NCC1(Br)CC1 ⇌ NCC1=CC1 + hydrogen bromide, Br: reverse of the addition of hydrogen bromide to the C=C bond; 1.777
aminomethylcyclopropane, NCC1CC1 ⇌ NCC1=CC1 + hydrogen, [H][H]: reverse of the hydrogenation of the C=C bond; 2.270
NCC1(O)CC1 ⇌ NCC1=CC1 + water, O: reverse of the addition of water to the C=C bond; 1.584
NCC1=CC1Cl + hydrogen chloride, Cl ⇌ NCC1=CC1 + chlorine, ClCl: reverse of the chlorination of a saturated carbon; 1.483
NCC1CC1Br ⇌ NCC1=CC1 + hydrogen bromide, Br: reverse of the addition of hydrogen bromide to the C=C bond; 1.674
NC(Cl)C1=CC1 + hydrogen chloride, Cl ⇌ NCC1=CC1 + chlorine, ClCl: reverse of the chlorination of a saturated carbon; 1.427
NCC1(Cl)CC1O ⇌ NCC1=CC1O + hydrogen chloride, Cl: reverse of the addition of hydrogen chloride to the C=C bond; 1.448
NCC1=CC1(O)Cl + hydrogen chloride, Cl ⇌ NCC1=CC1O + chlorine, ClCl: reverse of the chlorination of a saturated carbon; 1.450
NCC1CC1O ⇌ NCC1=CC1O + hydrogen, [H][H]: reverse of the hydrogenation of the C=C bond; 2.109
NCC1(Br)CC1O ⇌ NCC1=CC1O + hydrogen bromide, Br: reverse of the addition of hydrogen bromide to the C=C bond; 1.613
CC1=CC1O + methylamine, CN ⇌ NCC1=CC1O + methane, C: reverse of the exchange of groups with methane; -0.165
NCC1C(O)C1Br ⇌ NCC1=CC1O + hydrogen bromide, Br: reverse of the addition of hydrogen bromide to the C=C bond; 1.415
NCC1C(O)C1O ⇌ NCC1=CC1O + water, O: reverse of the addition of water to the C=C bond; 1.272
NCC1(Br)C(O)C1Br ⇌ NCC1=CC1O + bromine, BrBr: reverse of the addition of bromine to the C=C bond; 1.897
CC1C=C1 + methylamine, CN ⇌ NCC1C=C1 + methane, C: reverse of the exchange of groups with methane; -0.205
NCC1CC1Cl ⇌ NCC1C=C1 + hydrogen chloride, Cl: reverse of the addition of hydrogen chloride to the C=C bond; 1.695
NCC1(Cl)C=C1 + hydrogen chloride, Cl ⇌ NCC1C=C1 + chlorine, ClCl: reverse of the chlorination of a saturated carbon; 1.541
NC(Cl)C1C=C1 + hydrogen chloride, Cl ⇌ NCC1C=C1 + chlorine, ClCl: reverse of the chlorination of a saturated carbon; 1.610
NCC1CC1O ⇌ NCC1C=C1 + water, O: reverse of the addition of water to the C=C bond; 1.541
NCC1CC1Br ⇌ NCC1C=C1 + hydrogen bromide, Br: reverse of the addition of hydrogen bromide to the C=C bond; 1.774
aminomethylcyclopropane, NCC1CC1 ⇌ NCC1C=C1 + hydrogen, [H][H]: reverse of the hydrogenation of the C=C bond; 2.369
NCC1C(Br)C1Br ⇌ NCC1C=C1 + bromine, BrBr: reverse of the addition of bromine to the C=C bond; 2.172